Reaction enthalpies from bond strengths, calculated (isolated molecules, 298.15 K, bond dissociation enthalpies in kJ/mol, machine-learned potential, ±2 kJ/mol)

C1CCC2NCSC2CC1 + hydrogen chloride (Cl) → ClC1CCCC2NCSC2C1 + hydrogen ([H][H]): ΔH 52.8 kJ/mol
  broken: C-H in C1CCC2NCSC2CC1 405.2, Cl-H in hydrogen chloride (Cl) 431.1
  formed: C-Cl in ClC1CCCC2NCSC2C1 348.1, H-H in hydrogen ([H][H]) 435.4